**Electron affinities of radicals (computed, gas phase, 298.15 K, from a machine-learned potential, ±0.02 eV)**

radical	anion	electron affinity (eV)
CSCN(C)C(=O)[CH]C=O	CSCN(C)C(=O)[CH-]C=O	2.886
CSCN(C)C(=O)[CH]Cc1ccccc1	CSCN(C)C(=O)[CH-]Cc1ccccc1	1.970
CSCN(C)C(=O)[CH]N(C)C	CSCN(C)C(=O)[CH-]N(C)C	1.265
CSCN(C)C(=O)[CH]S	CSCN(C)C(=O)[CH-]S	1.742
CSCN(C)C(=O)C[S]	CSCN(C)C(=O)C[S-]	2.668
CSCN(C)C(=O)[CH]c1ccccc1	CSCN(C)C(=O)[CH-]c1ccccc1	2.013
Cc1ccc([CH]C(=O)N(C)CCC#N)cc1	Cc1ccc([CH-]C(=O)N(C)CCC#N)cc1	2.087
Cc1ccc(CC(=O)N(C)C[CH]C#N)cc1	Cc1ccc(CC(=O)N(C)C[CH-]C#N)cc1	1.983
[C]#CC=NC(=O)C[Si](C)(C)C	[C-]#CC=NC(=O)C[Si](C)(C)C	4.034
C#CC=NC(=O)[CH][Si](C)(C)C	C#CC=NC(=O)[CH-][Si](C)(C)C	2.645